# Conformers (calculated, gas phase, atoms numbered as in the SMILES, hydrogens last, ±0.1 kcal/mol)

## C=C[C@H](CCl)O/C=C\[Si](C)(C)C

| conformer | shape | ΔE (kcal/mol) |
| --- | --- | --- |
| 1 | C1-C2-C3-C4 113°; C2-C3-C4-Cl5 171°; C2-C3-O6-C7 -81°; C3-O6-C7-C8 175°; C7-C8-Si9-C10 61° | 0.00 |
| 2 | C1-C2-C3-C4 -116°; C2-C3-C4-Cl5 175°; C2-C3-O6-C7 -74°; C3-O6-C7-C8 -177°; C7-C8-Si9-C10 -180° | 0.63 |
| 3 | C1-C2-C3-C4 -118°; C2-C3-C4-Cl5 67°; C2-C3-O6-C7 -69°; C3-O6-C7-C8 171°; C7-C8-Si9-C10 -178° | 0.89 |
| 4 | C1-C2-C3-C4 -110°; C2-C3-C4-Cl5 70°; C2-C3-O6-C7 -160°; C3-O6-C7-C8 -155°; C7-C8-Si9-C10 176° | 1.35 |

## COc1ccc(CC(=O)CP(C)C)cc1

| conformer | shape | ΔE (kcal/mol) |
| --- | --- | --- |
| 1 | C1-O2-C3-C4 -180°; C5-C6-C7-C8 72°; C6-C7-C8-O9 -130°; C7-C8-C10-P11 71°; C8-C10-P11-C12 173° | 0.00 |
| 2 | C1-O2-C3-C4 -180°; C5-C6-C7-C8 -102°; C6-C7-C8-O9 -127°; C7-C8-C10-P11 73°; C8-C10-P11-C12 72° | 0.01 |
| 3 | C1-O2-C3-C4 0°; C5-C6-C7-C8 -115°; C6-C7-C8-O9 -77°; C7-C8-C10-P11 -60°; C8-C10-P11-C12 -164° | 0.25 |
| 4 | C1-O2-C3-C4 1°; C5-C6-C7-C8 -98°; C6-C7-C8-O9 -106°; C7-C8-C10-P11 -122°; C8-C10-P11-C12 -65° | 0.40 |

## C#CCBBr

| conformer | shape | ΔE (kcal/mol) |
| --- | --- | --- |
| 1 | C2-C3-B4-Br5 0° | 0.00 |
| 2 | C2-C3-B4-Br5 -179° | 0.19 |
| 3 | C2-C3-B4-Br5 -107° | 0.47 |

## C=Cc1cc(/N=N/[C@H]2N[C@@H]2OCC(=O)OC)nc(C(F)F)n1

| conformer | shape | ΔE (kcal/mol) |
| --- | --- | --- |
| 1 | C1-C2-C3-C4 179°; C4-C5-N6-N7 -27°; N6-N7-C8-N9 147°; N9-C10-O11-C12 -150°; C10-O11-C12-C13 -72° | 0.00 |
| 2 | C1-C2-C3-C4 -180°; C4-C5-N6-N7 40°; N6-N7-C8-N9 152°; N9-C10-O11-C12 -164°; C10-O11-C12-C13 80° | 0.87 |
| 3 | C1-C2-C3-C4 -179°; C4-C5-N6-N7 31°; N6-N7-C8-N9 153°; N9-C10-O11-C12 -161°; C10-O11-C12-C13 85° | 1.02 |
| 4 | C1-C2-C3-C4 180°; C4-C5-N6-N7 -145°; N6-N7-C8-N9 144°; N9-C10-O11-C12 72°; C10-O11-C12-C13 -177° | 1.88 |
| 5 | C1-C2-C3-C4 180°; C4-C5-N6-N7 32°; N6-N7-C8-N9 148°; N9-C10-O11-C12 86°; C10-O11-C12-C13 74° | 1.92 |

## C=C(CO/C=C\c1ccncc1)OC

| conformer | shape | ΔE (kcal/mol) |
| --- | --- | --- |
| 1 | C1-C2-C3-O4 -5°; C2-C3-O4-C5 -80°; C3-O4-C5-C6 171°; C5-C6-C7-C8 0°; C1-C2-O13-C14 -1° | 0.00 |
| 2 | C1-C2-C3-O4 -4°; C2-C3-O4-C5 -81°; C3-O4-C5-C6 169°; C5-C6-C7-C8 179°; C1-C2-O13-C14 -2° | 0.01 |
| 3 | C1-C2-C3-O4 -7°; C2-C3-O4-C5 -78°; C3-O4-C5-C6 173°; C5-C6-C7-C8 3°; C1-C2-O13-C14 -1° | 0.02 |
| 4 | C1-C2-C3-O4 112°; C2-C3-O4-C5 86°; C3-O4-C5-C6 -173°; C5-C6-C7-C8 -178°; C1-C2-O13-C14 -5° | 0.53 |
| 5 | C1-C2-C3-O4 5°; C2-C3-O4-C5 -167°; C3-O4-C5-C6 -174°; C5-C6-C7-C8 -174°; C1-C2-O13-C14 0° | 1.04 |

## FC(F)(F)O[C@H]1CCCCC[C@@H]2CCCCC[C@@H]21

| conformer | shape | ΔE (kcal/mol) |
| --- | --- | --- |
| 1 | F1-C2-O5-C6 -177°; C2-O5-C6-C7 98° | 0.00 |
| 2 | F1-C2-O5-C6 -178°; C2-O5-C6-C7 104° | 1.67 |
| 3 | F1-C2-O5-C6 61°; C2-O5-C6-C7 98° | 2.05 |